Conformers, calculated (gas phase, atoms numbered as in the SMILES, hydrogens last, ±0.1 kcal/mol):

COC(=O)C(=O)CCC(=O)c1ccc(OC)cc1:

conformer: shape | relative energy (kcal/mol)
1: C1-O2-C3-O4 1°; O2-C3-C5-O6 -20°; C3-C5-C7-C8 -134°; C5-C7-C8-C9 60°; C7-C8-C9-O10 -6° | 0.00
2: C1-O2-C3-O4 1°; O2-C3-C5-O6 -15°; C3-C5-C7-C8 -154°; C5-C7-C8-C9 65°; C7-C8-C9-O10 -1° | 0.12
3: C1-O2-C3-O4 2°; O2-C3-C5-O6 -26°; C3-C5-C7-C8 -37°; C5-C7-C8-C9 -46°; C7-C8-C9-O10 12° | 1.03
4: C1-O2-C3-O4 0°; O2-C3-C5-O6 0°; C3-C5-C7-C8 180°; C5-C7-C8-C9 -180°; C7-C8-C9-O10 0° | 1.17
5: C1-O2-C3-O4 0°; O2-C3-C5-O6 -8°; C3-C5-C7-C8 178°; C5-C7-C8-C9 177°; C7-C8-C9-O10 -1° | 1.23

C/C(=C/C(N)=O)S(C)(=O)=O:

1: C2-C3-C4-N5 -50°; C3-C4-N5-H15 12°; C1-C2-S7-C8 122°; hydrogen bond N5-H···O9 1.99 Å | 0.00
2: C2-C3-C4-N5 107°; C3-C4-N5-H15 -172°; C1-C2-S7-C8 -98° | 0.36
3: C2-C3-C4-N5 55°; C3-C4-N5-H15 -17°; C1-C2-S7-C8 -16°; hydrogen bond N5-H···O9 2.18 Å | 3.21

C/C(=C\C(N)=O)S(C)(=O)=O:

1: C2-C3-C4-N5 -165°; C3-C4-N5-H15 175°; C1-C2-S7-C8 -68° | 0.00
2: C2-C3-C4-N5 -65°; C3-C4-N5-H15 -173°; C1-C2-S7-C8 -74° | 2.10
3: C2-C3-C4-N5 54°; C3-C4-N5-H15 171°; C1-C2-S7-C8 -71° | 3.28

O=C(O[C@H]1CCCC[C@H]2SCS[C@H]21)c1cccc2onnc12:

1: O1-C2-O3-C4 0°; C2-O3-C4-C5 155°; O1-C2-C14-C15 6° | 0.00
2: O1-C2-O3-C4 -3°; C2-O3-C4-C5 156°; O1-C2-C14-C15 164° | 0.83
3: O1-C2-O3-C4 3°; C2-O3-C4-C5 84°; O1-C2-C14-C15 10° | 1.85
4: O1-C2-O3-C4 2°; C2-O3-C4-C5 83°; O1-C2-C14-C15 -166° | 2.53

O=C(O[C@H]1CCCC[C@H]2SCS[C@@H]21)c1cccc2onnc12:

1: O1-C2-O3-C4 0°; C2-O3-C4-C5 85°; O1-C2-C14-C15 9° | 0.00
2: O1-C2-O3-C4 -1°; C2-O3-C4-C5 85°; O1-C2-C14-C15 2° | 0.60
3: O1-C2-O3-C4 -5°; C2-O3-C4-C5 84°; O1-C2-C14-C15 158° | 0.78
4: O1-C2-O3-C4 -4°; C2-O3-C4-C5 83°; O1-C2-C14-C15 159° | 0.85

O=C(O[C@H]1CCCC[C@@H]2SCS[C@H]12)c1cccc2onnc12:

1: O1-C2-O3-C4 -9°; C2-O3-C4-C5 139°; O1-C2-C14-C15 -7° | 0.00
2: O1-C2-O3-C4 -7°; C2-O3-C4-C5 139°; O1-C2-C14-C15 178° | 1.50
3: O1-C2-O3-C4 -9°; C2-O3-C4-C5 135°; O1-C2-C14-C15 -5° | 1.80
4: O1-C2-O3-C4 -4°; C2-O3-C4-C5 83°; O1-C2-C14-C15 156° | 2.38
5: O1-C2-O3-C4 8°; C2-O3-C4-C5 -68°; O1-C2-C14-C15 14° | 2.39